# Enthalpies of isomers, computed (isolated molecules, 298.15 K, ±2 kJ/mol)

## C14H23N7O3

| isomer | enthalpy above the lowest of these (kJ/mol) |
| --- | --- |
| O=C(N[C@H]1CC[C@@]23NCNC[C@H]2C[C@H](NO)C[C@@H]3N1)c1ncno1 | 65 |
| O=C(N[C@H]1CC[C@]23NCNC[C@@H]2C[C@@H](NO)C[C@H]3N1)c1ncno1 | 52 |
| O=C(N[C@H]1CC[C@]23NCNC[C@H]2C[C@H](NO)C[C@@H]3N1)c1ncno1 | 38 |
| O=C(N[C@H]1CC[C@]23NCNC[C@H]2C[C@@H](NO)C[C@H]3N1)c1ncno1 | 0 |

## C11H13NO2S

| isomer | enthalpy above the lowest of these (kJ/mol) |
| --- | --- |
| C=C[C@H](C[C@@H](C=C)[N+](=O)[O-])c1cccs1 | 411 |
| O=[N+]([O-])c1ccc([C@H]2CC[C@@H](S)C2)cc1 | 273 |
| CS(=O)(=O)/C=C(/c1ccncc1)C1CC1 | 220 |
| CS(=O)(=O)C1=CCC[C@H]1c1ccncc1 | 116 |
| CS[C@H]1C(=O)OC[C@@H]1c1ccc(N)cc1 | 0 |